Conformers of NS(=O)(=O)[C@H](C(F)(F)F)[C@@]1(/C=N\C2CCCC2)CCCCNCC1, calculated (gas phase, atoms numbered as in the SMILES, hydrogens last, ±0.004 eV)

{"conformer": "1", "shape": "H25-N1-S2-O3 115°; N1-S2-C5-C6 -71°; S2-C5-C6-F7 38°; S2-C5-C10-C11 -75°; C5-C10-C11-N12 -65°", "energy_above_the_lowest_ev": 0.000}
{"conformer": "2", "shape": "H25-N1-S2-O3 -8°; N1-S2-C5-C6 -31°; S2-C5-C6-F7 -43°; S2-C5-C10-C11 -163°; C5-C10-C11-N12 64°", "energy_above_the_lowest_ev": 0.030}
{"conformer": "3", "shape": "H25-N1-S2-O3 113°; N1-S2-C5-C6 -74°; S2-C5-C6-F7 -80°; S2-C5-C10-C11 48°; C5-C10-C11-N12 -112°", "energy_above_the_lowest_ev": 0.070}
{"conformer": "4", "shape": "H25-N1-S2-O3 -120°; N1-S2-C5-C6 39°; S2-C5-C6-F7 38°; S2-C5-C10-C11 -59°; C5-C10-C11-N12 -61°", "energy_above_the_lowest_ev": 0.088}